Computed geometry (isolated molecules, Å, at the energy minimum):

23
C8H12O3
H 2.653 3.898 -3.325
H -2.361 -0.761 0.502
O 2.907 2.282 -1.752
H -0.079 -1.253 3.886
H 0.624 -1.433 0.412
C -1.431 -1.248 0.778
C -0.236 -0.007 -0.982
H -1.441 -0.352 4.590
H -0.802 0.103 2.995
H 1.829 -0.165 -1.326
C -1.016 -0.732 3.665
O -1.964 -1.620 3.112
H -2.217 -3.010 1.695
C 0.962 1.263 -2.763
H -1.165 0.470 -1.278
H 0.008 1.767 -2.917
H -0.518 -2.676 2.074
H 1.196 0.752 -3.701
O 1.921 3.291 -3.492
C 2.035 2.305 -2.578
C -0.304 -0.951 0.119
C 0.897 0.297 -1.627
C -1.501 -2.218 1.914

Structure: COC/C=C/C=C/CC(=O)O

23
C8H12O3
H 2.405 -2.793 -0.349
O -4.295 1.415 1.920
H -2.582 0.060 0.685
H -2.443 1.691 0.088
H 3.370 0.391 -1.531
H 0.316 -2.368 -1.690
O 2.927 -1.603 -1.874
H -1.198 -0.873 -0.695
C 2.169 -1.786 -0.691
H 3.533 -0.206 -3.197
O -2.510 2.077 3.099
C 0.698 -1.674 -0.951
H 1.921 0.102 -2.517
C -2.968 1.568 2.111
C -0.162 -0.812 -0.384
C 2.930 -0.256 -2.296
C -2.189 1.045 0.934
H -0.356 1.764 1.896
C 0.168 0.206 0.601
H 1.207 0.314 0.882
H 2.500 -1.083 0.078
H -4.725 1.787 2.700
C -0.713 1.034 1.183

Structure: COC/C=C\C=C/CC(=O)O

23
C8H12O3
C -0.822 1.887 0.200
C 0.312 -2.266 -0.849
C -0.830 -1.465 -1.373
H -1.456 -1.984 -2.088
C -0.958 3.359 2.213
H -0.060 -3.045 -0.168
H 2.470 -4.142 -2.398
C -0.423 0.645 -0.103
H 1.021 -1.652 -0.285
H 0.758 2.269 1.604
C -0.079 2.784 1.133
H 0.347 3.639 0.601
H 0.475 0.258 0.363
O -2.157 3.297 2.259
H -0.854 4.356 3.787
H -1.729 2.283 -0.240
O 0.965 -2.876 -1.944
H 2.766 -3.146 -0.956
O -0.225 3.999 3.148
C 2.012 -3.712 -1.512
H 1.637 -4.517 -0.872
C -1.145 -0.206 -1.033
H -2.025 0.237 -1.485

Structure: COC/C=C\C=C\CC(=O)O

20
C7H6N4O2S
C -0.334 -1.771 -0.736
S 4.712 1.562 2.784
H -1.230 1.386 -0.190
O 1.157 -0.304 0.486
C -1.079 0.356 -0.441
N 3.532 -0.267 1.748
N -2.002 -0.360 -1.156
N 3.284 1.978 2.171
H -3.669 -0.443 -2.384
C 2.782 0.875 1.651
C -0.038 -0.508 -0.179
H -3.205 1.180 -1.864
N 4.646 -0.043 2.362
C -1.566 -1.641 -1.331
H 0.289 -2.647 -0.708
C 1.441 0.897 0.989
H -4.010 0.085 -0.726
O 0.752 1.877 0.939
C -3.299 0.144 -1.548
H -2.162 -2.357 -1.867

Structure: Cn1ccc(OC(=O)c2nnsn2)c1